# Heats of reaction (calculated, isolated molecules, 298.15 K, ±1.8 to 4 kJ/mol)

| reaction | ΔH (kJ/mol) | Gibbs energy of reaction (kJ/mol) |
| --- | --- | --- |
| O=C1C=CC=CC1Br + NO ⇌ ON=C1C=CC=CC1Br + O | -58 | -50 |
| NC(=O)c1cccc(OCCO)c1 + ClCl ⇌ NC(=O)c1cccc(OCC(O)Cl)c1 + Cl | -135 | -130 |
| FCC=CCS + [H][H] ⇌ FCCCCS | -124 | -86 |
| CN(C)c1ccc2cccc(C(C)(C)C)c2c1 + O[N+](=O)[O-] ⇌ CN(C)c1ccc2c([N+](=O)[O-])ccc(C(C)(C)C)c2c1 + O | -115 | -111 |
| O=[N+]([O-])C1=CC1c1ccc(F)cc1 + 3 [H][H] ⇌ NC1=CC1c1ccc(F)cc1 + 2 O | -506 | -492 |
| CC(=O)OC1CC(c2ccccc2)CCC1=O + CO ⇌ COC1(O)CCC(c2ccccc2)CC1OC(C)=O | -56 | 2 |
| CC1CC(CO)OC1=O + ClCl ⇌ CC1CC(Cl)(CO)OC1=O + Cl | -138 | -135 |